**Acidities of C=CNC(C=C)C(=O)O (calculated, isolated molecules, 298.15 K, from a machine-learned potential, ±2 kJ/mol)**

ion formed: atom; deprotonation enthalpy (kJ/mol)
- C=CNC(C=C)C(=O)[O-]: O; 1390
- C=C[N-]C(C=C)C(=O)O: N; 1446
- C=CN[C-](C=C)C(=O)O: C; 1457